## Calculated isomers (gas phase, 298.15 K, ±0.9 kJ/mol)

### C10H14O2S

| isomer | enthalpy above the lowest of these (kJ/mol) |
| --- | --- |
| C#CC[C@H](C=C)OC/C=C/[S@@](C)=O | 0.0 |
| C#CC[C@H](C=C)OC/C=C/[S@](C)=O | 1.9 |
| C#CC[C@H](C=C)OC/C=C\[S@](C)=O | 12.3 |
| C#CC[C@H](C=C)OC/C=C\[S@@](C)=O | 14.5 |

### C8H10F2O2

| isomer | enthalpy above the lowest of these (kJ/mol) |
| --- | --- |
| CC(=O)O[C@H]1C[C@H]1/C=C/C(F)F | 0.0 |
| CC(=O)O[C@H]1C[C@@H]1/C=C/C(F)F | 2.3 |
| CC(=O)O[C@H]1C[C@H]1/C=C\C(F)F | 7.5 |
| CC(=O)O[C@H]1C[C@@H]1/C=C\C(F)F | 9.1 |